Vibrations of N#C[C@@H]1C[C@@H](C(N)=O)CO1, C6H8N2O2, calculated (gas phase, harmonic)

Harmonic vibrations (cm^-1): 26, 31, 78, 160, 207, 228, 240, 308, 368, 480, 556, 587, 613, 641, 756, 764, 842, 877, 941, 944, 995, 1010, 1068, 1095, 1116, 1137, 1205, 1254, 1275, 1294, 1314, 1338, 1368, 1397, 1444, 1492, 1526, 1630, 1771, 2284, 3063, 3071, 3082, 3113, 3127, 3148, 3609, 3752
Zero-point energy: 89.5 kcal/mol
Entropy at 298.15 K (vibrations below 60 cm^-1 counted as 60): 411.0 J/(mol K)
Rotational constants (GHz): 2.772, 0.842, 0.761